**Computed geometry and vibrations (gas phase, Å, at the energy minimum)**

N[C@]12N[C@H](C(F)(F)F)N[C@]1(S)O[C@@H](CO)N2, C6H11F3N4O2S

27
N[C@]12N[C@H](C(F)(F)F)N[C@]1(S)O[C@@H](CO)N2
N 0.982 0.234 -1.618
C 0.658 0.333 -0.213
N 1.504 -0.419 0.695
C 0.973 -1.803 0.590
C 1.943 -2.793 -0.031
F 1.404 -4.013 -0.038
F 2.294 -2.497 -1.283
F 3.067 -2.842 0.692
N -0.270 -1.722 -0.219
C -0.667 -0.370 0.066
S -1.149 -0.245 1.909
O -1.581 0.345 -0.655
C -0.993 1.739 -0.720
C -1.961 2.752 -0.154
O -1.945 2.858 1.251
N 0.294 1.723 -0.029
H 1.216 -0.705 -1.897
H 1.737 0.871 -1.828
H 2.485 -0.372 0.455
H 0.770 -2.183 1.595
H -0.936 -2.415 0.097
H -2.427 -0.513 1.610
H -0.851 1.899 -1.784
H -2.956 2.506 -0.535
H -1.683 3.733 -0.537
H -2.046 1.975 1.626
H 0.139 1.926 0.953

Frequencies (harmonic, cm-1): 55, 78, 97, 129, 160, 169, 194, 243, 246, 272, 290, 307, 315, 350, 378, 386, 403, 454, 472, 479, 523, 562, 590, 600, 666, 677, 686, 714, 730, 748, 785, 792, 810, 878, 882, 918, 942, 979, 1012, 1020, 1036, 1094, 1110, 1168, 1174, 1186, 1196, 1218, 1238, 1253, 1272, 1314, 1333, 1341, 1353, 1362, 1386, 1405, 1425, 1439, 1462, 1480, 1498, 1631, 2688, 3037, 3037, 3106, 3139, 3504, 3540, 3544, 3552, 3659, 3737
Zero-point energy: 532 kJ/mol
Entropy at 298.15 K (vibrations below 60 cm^-1 counted as 60): 497.6 J/(mol K)
Rotational constants (GHz): 1.118, 0.307, 0.282

N[C@]12N[C@H](C(F)(F)F)N[C@@]1(S)O[C@H](CO)N2, C6H11F3N4O2S

27
N[C@]12N[C@H](C(F)(F)F)N[C@@]1(S)O[C@H](CO)N2
N -1.967 -0.301 1.202
C -0.695 -0.400 0.550
N 0.370 -0.376 1.541
C 1.220 0.792 1.313
C 1.620 1.429 2.631
F 2.476 2.434 2.435
F 2.223 0.530 3.413
F 0.572 1.914 3.296
N 0.449 1.716 0.502
C -0.357 0.844 -0.324
S -1.842 1.683 -0.942
O 0.425 0.331 -1.368
C 0.432 -1.119 -1.324
C 0.113 -1.635 -2.710
O -1.217 -1.328 -3.071
N -0.547 -1.534 -0.351
H -1.950 -0.816 2.070
H -2.732 -0.624 0.625
H 0.876 -1.249 1.538
H 2.149 0.537 0.796
H -0.179 2.253 1.091
H -1.164 2.324 -1.902
H 1.438 -1.424 -1.025
H 0.832 -1.210 -3.413
H 0.203 -2.719 -2.725
H -1.322 -0.372 -3.010
H -1.425 -1.678 -0.840

Frequencies (harmonic, cm-1): 32, 57, 66, 99, 111, 163, 184, 206, 222, 264, 270, 290, 313, 326, 338, 380, 426, 436, 450, 503, 530, 554, 590, 614, 630, 668, 707, 717, 745, 791, 804, 844, 854, 870, 904, 930, 965, 1018, 1038, 1048, 1070, 1093, 1131, 1137, 1167, 1174, 1198, 1202, 1228, 1231, 1271, 1309, 1320, 1345, 1357, 1374, 1403, 1423, 1429, 1443, 1494, 1502, 1509, 1640, 2704, 3035, 3041, 3052, 3120, 3487, 3515, 3522, 3576, 3628, 3780
Zero-point energy: 532 kJ/mol
Entropy at 298.15 K (vibrations below 60 cm^-1 counted as 60): 513.0 J/(mol K)
Rotational constants (GHz): 0.910, 0.310, 0.289

CC(=O)NC#Cc1nccc2nc(C(C)=O)nnc12, C12H9N5O2

28
CC(=O)NC#Cc1nccc2nc(C(C)=O)nnc12
C 1.436 0.888 -3.242
C 0.478 1.224 -4.344
O 0.786 1.556 -5.463
N -0.879 1.133 -4.011
C -1.340 0.774 -2.810
C -1.700 0.443 -1.705
C -2.065 0.052 -0.390
N -3.339 -0.079 -0.083
C -3.661 -0.455 1.187
C -2.761 -0.710 2.186
C -1.389 -0.575 1.880
N -0.429 -0.803 2.801
C 0.800 -0.635 2.369
C 1.936 -0.870 3.350
C 3.334 -0.651 2.848
O 1.682 -1.215 4.478
N 1.183 -0.266 1.113
N 0.265 -0.044 0.216
C -1.029 -0.190 0.576
H 2.445 0.995 -3.622
H 1.279 1.543 -2.386
H 1.268 -0.129 -2.889
H -1.525 1.352 -4.753
H -4.722 -0.546 1.373
H -3.064 -1.006 3.178
H 4.028 -0.846 3.659
H 3.536 -1.308 2.004
H 3.447 0.367 2.481

Frequencies (harmonic, cm-1): 14, 22, 32, 43, 64, 101, 112, 118, 157, 162, 169, 245, 286, 296, 319, 337, 384, 404, 442, 467, 490, 510, 520, 529, 554, 563, 595, 603, 618, 649, 676, 726, 744, 824, 829, 858, 869, 934, 999, 1004, 1021, 1030, 1045, 1057, 1064, 1076, 1169, 1213, 1265, 1286, 1293, 1339, 1380, 1392, 1407, 1410, 1423, 1465, 1465, 1475, 1484, 1487, 1511, 1551, 1603, 1619, 1781, 1795, 2307, 3057, 3061, 3129, 3130, 3172, 3183, 3194, 3224, 3600
Zero-point energy: 523 kJ/mol
Entropy at 298.15 K (vibrations below 60 cm^-1 counted as 60): 564.6 J/(mol K)
Rotational constants (GHz): 0.560, 0.217, 0.157

NC[SiH2]C(N)=O, C2H8N2OSi

14
NC[SiH2]C(N)=O
N 1.080 0.995 0.913
C -0.350 0.728 1.163
Si -1.199 0.242 -0.446
C -0.292 -1.241 -1.239
N 0.977 -1.473 -0.824
O -0.862 -1.928 -2.078
H 1.557 1.212 1.779
H 1.184 1.808 0.320
H -0.875 1.559 1.646
H -0.421 -0.125 1.841
H -1.131 1.375 -1.392
H -2.601 -0.135 -0.204
H 1.502 -2.208 -1.269
H 1.428 -0.809 -0.209

Frequencies (harmonic, cm-1): 64, 128, 169, 223, 283, 318, 391, 430, 498, 569, 641, 688, 714, 772, 784, 867, 938, 952, 1056, 1112, 1128, 1265, 1316, 1358, 1485, 1629, 1664, 1693, 2241, 2282, 3002, 3071, 3483, 3496, 3577, 3660
Zero-point energy: 287 kJ/mol
Entropy at 298.15 K (vibrations below 60 cm^-1 counted as 60): 364.5 J/(mol K)
Rotational constants (GHz): 4.659, 1.961, 1.471